Conformers of NC(=O)CNC(=O)CC=O, calculated (gas phase, atoms numbered as in the SMILES, hydrogens last, machine-learned potential, ±0.004 eV)

| conformer | shape | energy above the lowest (eV) |
| --- | --- | --- |
| 1 | H11-N1-C2-O3 0°; N1-C2-C4-N5 -62°; C2-C4-N5-C6 83°; C4-N5-C6-O7 -2°; N5-C6-C8-C9 5°; hydrogen bond N1-H···O7 2.02 Å; hydrogen bond N5-H···O10 1.93 Å | 0.000 |
| 2 | H11-N1-C2-O3 -177°; N1-C2-C4-N5 -66°; C2-C4-N5-C6 82°; C4-N5-C6-O7 -3°; N5-C6-C8-C9 -8°; hydrogen bond N1-H···O7 2.01 Å; hydrogen bond N5-H···O10 1.94 Å | 0.001 |
| 3 | H11-N1-C2-O3 -172°; N1-C2-C4-N5 8°; C2-C4-N5-C6 -94°; C4-N5-C6-O7 -7°; N5-C6-C8-C9 -81°; hydrogen bond N1-H···O10 2.11 Å | 0.065 |
| 4 | H11-N1-C2-O3 175°; N1-C2-C4-N5 71°; C2-C4-N5-C6 -83°; C4-N5-C6-O7 0°; N5-C6-C8-C9 124°; hydrogen bond N1-H···O7 2.07 Å | 0.076 |
| 5 | H11-N1-C2-O3 1°; N1-C2-C4-N5 -179°; C2-C4-N5-C6 178°; C4-N5-C6-O7 1°; N5-C6-C8-C9 -126° | 0.079 |